Calculated electron affinities of radicals (gas phase, 298.15 K, ±0.03 eV)

radical	anion	electron affinity (eV)
[NH]C(=O)c1cc(O)ccn1	[NH-]C(=O)c1cc(O)ccn1	3.017
NC(=O)c1cc([O])ccn1	NC(=O)c1cc([O-])ccn1	3.305
[C]#CCC1OC1c1ccccc1	[C-]#CCC1OC1c1ccccc1	3.173
[NH]C(=O)C1CSC1C(=O)Nc1cnoc1F	[NH-]C(=O)C1CSC1C(=O)Nc1cnoc1F	4.010
NC(=O)[C]1CSC1C(=O)Nc1cnoc1F	NC(=O)[C-]1CSC1C(=O)Nc1cnoc1F	2.255
NC(=O)C1CS[C]1C(=O)Nc1cnoc1F	NC(=O)C1CS[C-]1C(=O)Nc1cnoc1F	2.278
NC(=O)C1CSC1C(=O)[N]c1cnoc1F	NC(=O)C1CSC1C(=O)[N-]c1cnoc1F	3.703